Electron affinities of radicals (computed, gas phase, 298.15 K, from a machine-learned potential, ±1.9 kJ/mol)

radical: anion | electron affinity (kJ/mol)
C=CO[C](C=C)C(N)=O: C=CO[C-](C=C)C(N)=O | 168
[O]CCOCC1CC1: [O-]CCOCC1CC1 | 204
[N-]=[N+]=CCC(O)C[O]: [N-]=[N+]=CCC(O)C[O-] | 255
N#Cc1cc([NH])on1: N#Cc1cc([NH-])on1 | 273
[N-]=[N+]=CCC([O])CO: [N-]=[N+]=CCC([O-])CO | 277
[C]#CCCCCCl: [C-]#CCCCCCl | 299
C=COC(C=C)C([NH])=O: C=COC(C=C)C([NH-])=O | 310